# Conformers, computed (gas phase, atoms numbered as in the SMILES, hydrogens last, ±0.004 eV)

## COC(=O)[C@@H](Br)CSC

{"conformer": "1", "shape": "C1-O2-C3-O4 2°; O2-C3-C5-Br6 89°; C3-C5-C7-S8 67°; C5-C7-S8-C9 -108°", "relative_energy_ev": 0.000}
{"conformer": "2", "shape": "C1-O2-C3-O4 1°; O2-C3-C5-Br6 92°; C3-C5-C7-S8 67°; C5-C7-S8-C9 78°", "relative_energy_ev": 0.007}
{"conformer": "3", "shape": "C1-O2-C3-O4 1°; O2-C3-C5-Br6 -77°; C3-C5-C7-S8 57°; C5-C7-S8-C9 71°", "relative_energy_ev": 0.019}
{"conformer": "4", "shape": "C1-O2-C3-O4 -2°; O2-C3-C5-Br6 -73°; C3-C5-C7-S8 70°; C5-C7-S8-C9 -78°", "relative_energy_ev": 0.054}

## COC(=O)[C@@H](C)Br

{"conformer": "1", "shape": "C1-O2-C3-O4 -4°; O2-C3-C5-C6 157°", "relative_energy_ev": 0.000}
{"conformer": "2", "shape": "C1-O2-C3-O4 3°; O2-C3-C5-C6 -44°", "relative_energy_ev": 0.028}
{"conformer": "3", "shape": "C1-O2-C3-O4 176°; O2-C3-C5-C6 160°", "relative_energy_ev": 0.326}

## COC(=O)C[C@@H](Br)C(C)=O

{"conformer": "1", "shape": "C1-O2-C3-O4 1°; O2-C3-C5-C6 171°; C3-C5-C6-Br7 176°; C5-C6-C8-C9 158°", "relative_energy_ev": 0.000}
{"conformer": "2", "shape": "C1-O2-C3-O4 1°; O2-C3-C5-C6 -152°; C3-C5-C6-Br7 71°; C5-C6-C8-C9 168°", "relative_energy_ev": 0.064}
{"conformer": "3", "shape": "C1-O2-C3-O4 -1°; O2-C3-C5-C6 164°; C3-C5-C6-Br7 -68°; C5-C6-C8-C9 -131°", "relative_energy_ev": 0.072}
{"conformer": "4", "shape": "C1-O2-C3-O4 -3°; O2-C3-C5-C6 -17°; C3-C5-C6-Br7 179°; C5-C6-C8-C9 164°", "relative_energy_ev": 0.073}

## COC(=O)C[C@@H](Br)CCl

{"conformer": "1", "shape": "C1-O2-C3-O4 1°; O2-C3-C5-C6 -150°; C3-C5-C6-Br7 70°; C5-C6-C8-Cl9 66°", "relative_energy_ev": 0.000}
{"conformer": "2", "shape": "C1-O2-C3-O4 2°; O2-C3-C5-C6 46°; C3-C5-C6-Br7 60°; C5-C6-C8-Cl9 66°", "relative_energy_ev": 0.025}
{"conformer": "3", "shape": "C1-O2-C3-O4 -1°; O2-C3-C5-C6 155°; C3-C5-C6-Br7 -61°; C5-C6-C8-Cl9 62°", "relative_energy_ev": 0.026}
{"conformer": "4", "shape": "C1-O2-C3-O4 0°; O2-C3-C5-C6 170°; C3-C5-C6-Br7 172°; C5-C6-C8-Cl9 -54°", "relative_energy_ev": 0.026}
{"conformer": "5", "shape": "C1-O2-C3-O4 2°; O2-C3-C5-C6 137°; C3-C5-C6-Br7 158°; C5-C6-C8-Cl9 62°", "relative_energy_ev": 0.066}